## Geometry (calculated, isolated molecules, Å, at the energy minimum)

### N[C@]1(CC[C@H]2CCC[C@H](S)C2)[C@H]([N+](=O)[O-])[C@H]1Cl, C11H19ClN2O2S

36
N[C@]1(CC[C@H]2CCC[C@H](S)C2)[C@H]([N+](=O)[O-])[C@H]1Cl C11H19ClN2O2S
H -2.4521 -3.2513 0.7907
C 0.4240 0.4283 0.3495
H -3.1611 -1.7895 0.1244
C -1.4155 0.3172 2.0300
H 4.1887 0.6480 -0.7814
C -2.4396 -2.1625 0.8539
H -1.6672 0.3261 -0.0998
H 0.9664 -0.8800 -1.2943
H -0.3110 -2.0726 1.1859
H -0.7837 -1.9484 -0.5023
S -4.0465 0.6757 1.4249
C 0.8916 0.1893 -1.0827
C 2.2429 0.8058 -1.3476
H -3.8692 -2.0819 2.4775
C -1.0517 -1.6326 0.5072
C 2.4795 1.2397 -2.8205
H 3.2687 2.7427 -1.4356
H 3.3340 -0.7449 -0.6654
H 0.4374 1.5039 0.5430
H -2.9871 0.0527 3.4633
H -1.3925 1.4055 2.1150
H -5.1161 0.1519 2.0338
H -2.1893 -2.1707 2.9875
C -0.9755 -0.1110 0.6301
C -2.7945 -0.2092 2.4238
O 3.8244 0.4583 -4.4881
H -0.6934 -0.0762 2.7536
H 0.1608 0.6013 -1.7800
H 1.6874 1.1016 -3.5372
H 1.1353 -0.0229 1.0449
N 3.2853 0.2590 -0.5451
Cl 0.9689 3.3101 -1.7147
C -2.8640 -1.7239 2.2493
C 2.3526 2.2420 -1.7130
O 4.7747 1.3897 -2.7721
N 3.7876 1.0286 -3.4085

Rotational constants (GHz): 0.795, 0.149, 0.137

### N[C@]1(CC[C@H]2CCC[C@H](S)C2)[C@@H](Cl)[C@H]1[N+](=O)[O-], C11H19ClN2O2S

36
N[C@]1(CC[C@H]2CCC[C@H](S)C2)[C@@H](Cl)[C@H]1[N+](=O)[O-] C11H19ClN2O2S
Cl 1.4390 1.9510 -3.6781
H 0.7075 0.8491 0.8522
H -1.5593 0.1213 -0.9990
O 0.0911 2.7144 -1.0686
H 3.6329 1.9849 -2.7927
H -3.2389 -0.4402 2.3178
H 3.9559 -0.4202 -1.2256
N 1.1687 3.1743 -0.7247
C 2.3999 2.4565 -1.0483
H 1.4946 -0.8947 -1.5318
H -2.0567 -2.3844 3.2544
S -3.1270 -2.3767 -0.8120
H -1.8593 -3.0797 1.6564
H -0.6721 -0.4368 2.6166
C 2.6310 1.8519 -2.4168
O 1.3186 4.2220 -0.1096
H 0.4216 0.4874 -1.6546
H 3.2398 2.9439 -0.5849
H -3.0709 -1.7207 -1.9765
H -0.3612 -1.8485 -0.0583
H -4.0536 -1.9195 1.8289
N 3.7319 0.4471 -0.7529
C 2.4666 0.9498 -1.2313
C -1.9275 -2.1346 2.2005
C -1.6636 -0.1524 0.0517
C -0.4447 -0.9346 0.5399
H -1.7204 0.7879 0.6129
C -0.6408 -1.3419 1.9989
H 3.6756 0.2441 0.2373
C -3.1352 -1.3436 1.7097
C 0.8394 -0.1263 0.3725
H 1.6436 -0.6361 0.9120
C 1.2456 0.0724 -1.0842
H 0.2191 -1.9251 2.3360
C -2.9801 -0.8978 0.2570
H -3.8110 -0.2445 -0.0048

Rotational constants (GHz): 0.617, 0.189, 0.181

### O[C@]12CCCC[C@H]1CCOC2, C9H16O2

27
O[C@]12CCCC[C@H]1CCOC2 C9H16O2
H -0.4279 -0.7056 1.6744
H 1.7713 -1.3302 -1.4672
C -1.7141 -1.3894 -0.6896
O 2.5072 -0.1181 -0.0265
H -2.5587 -1.8140 -1.2330
H 0.7515 1.9512 1.9564
C 1.0504 1.5325 0.9926
C 2.1419 0.4967 1.2034
H -2.7981 -1.1490 1.1661
H 3.0483 0.9539 1.5942
H 1.0519 -1.5749 0.1410
H -1.4856 0.2275 -2.0904
H -1.3813 0.7170 2.0326
C -2.2030 -0.5447 0.4801
C 0.2977 0.1473 -0.9607
H -0.7869 1.7516 -0.0993
C -1.0268 0.0857 1.2150
O 0.8347 1.0499 -1.9262
H 1.8193 -0.2787 1.9078
H -0.4777 -1.1584 -2.4638
H 1.7424 1.2297 -1.6612
C -0.8660 -0.5533 -1.6422
H 1.4598 2.3516 0.3991
C -0.1651 0.9347 0.2784
H -1.1343 -2.2344 -0.3083
C 1.4053 -0.8255 -0.5744
H -2.8563 0.2469 0.1018

Rotational constants (GHz): 1.729, 1.033, 0.855

### CO[C@](O)(Cc1ccncc1)OC(C)=O, C10H13NO4

28
CO[C@](O)(Cc1ccncc1)OC(C)=O C10H13NO4
C -1.5601 0.4032 -0.5471
H -0.7494 -2.5645 -3.5794
H -1.5074 1.0917 -1.3877
C -1.1995 1.2638 3.1255
O -0.9719 -1.1804 -2.1410
C -1.1949 1.0947 0.7334
C -0.3332 -2.3648 -2.5980
H 0.0406 -2.2513 0.1229
O 1.7755 -2.0792 -0.1961
H 0.4965 3.7618 1.9520
O -0.7837 -1.7362 0.0964
H 0.7442 -2.2250 -2.6832
O 0.7084 -0.2128 -0.8938
H -2.5691 -0.0027 -0.4977
H 3.8744 -0.6390 -0.2759
H -0.0956 2.6927 -0.2017
H 2.8748 0.7212 0.2907
C 1.7818 -0.9050 -0.5023
C -0.0953 2.8553 1.9386
N -0.4640 2.3790 3.1302
H -1.4932 0.8863 4.0965
C -0.4298 2.2571 0.7302
C 2.9992 -0.0344 -0.4834
H 3.1033 0.4795 -1.4358
H -0.5420 -3.2039 -1.9366
H -2.1737 -0.3105 2.0374
C -0.6496 -0.7708 -0.8656
C -1.5864 0.5941 1.9714

Rotational constants (GHz): 1.014, 0.427, 0.366